## Enthalpies of isomers (computed, isolated molecules, 298.15 K)

### C12H20BN3O4 (±0.013 eV)

isomer	relative enthalpy (eV)
C#C[C@H]1NC[C@]2(O)CNCO[C@@]23CN[C@@H](B(O)O)C[C@H]13	0.000
C#C[C@H]1NC[C@]2(O)CNCO[C@@]23CN[C@H](B(O)O)C[C@@H]13	0.121
C#C[C@H]1NC[C@@]2(O)CNCO[C@]23CN[C@H](B(O)O)C[C@@H]13	0.139
C#C[C@H]1NC[C@]2(O)CNCO[C@]23CN[C@@H](B(O)O)C[C@@H]13	0.865

### C6H6N2O5 (±0.02 eV)

isomer	relative enthalpy (eV)
COC(=O)c1nnc(C(=O)OC)o1	0.000
COC(=O)c1ccc(N[N+](=O)[O-])o1	2.747

### C5H9NOS (±0.016 eV)

isomer	relative enthalpy (eV)
O=C1C[C@H](S)CCN1	0.000
CC(=O)N/C(C)=C\S	0.414
CSC/C=N/CC=O	1.565
CN(C)C(=C=O)CS	2.226

### C13H10F3NO2 (±0.04 eV)

isomer	relative enthalpy (eV)
CC(=O)Nc1ccc2c(O)ccc(C(F)(F)F)c2c1	0.000
COc1cccc2cc(C(N)=O)c(C(F)(F)F)cc12	0.472

### C14H26N6O (±0.013 eV)

isomer	relative enthalpy (eV)
C1CC[C@H]2[C@H](CNC1)CNCCC[C@H]2OCc1nn[nH]n1	0.000
C1CC[C@H]2[C@@H](CNC1)CNCCC[C@H]2OCc1nn[nH]n1	0.044
C1CC[C@H]2[C@@H](CNC1)CNCCC[C@@H]2OCc1nn[nH]n1	0.059
C1CC[C@H]2[C@H](CNC1)CNCCC[C@@H]2OCc1nn[nH]n1	0.061

### C13H17NS (±0.03 eV)

isomer	relative enthalpy (eV)
CC(C)(C)CSCc1ccc(C#N)cc1	0.000
C(=N\[C@H]1CCCSCC1)/c1ccccc1	0.489
C=C[C@H](CC)S/C=C/c1ccc(N)cc1	0.931
c1ccc(CS[C@H]2NCC[C@@H]3C[C@@H]32)cc1	1.021
C=C[C@H](S/C=C\CC)c1ccc(N)cc1	1.095
C=C[C@H](N/C=C/C1CCC1)c1cccs1	2.367

### C9H11F3N4O2 (±0.012 eV)

isomer	relative enthalpy (eV)
NN[C@H]1C[C@H](OC(F)(F)F)[C@H]2Oc3cn[nH]c3[C@H]21	0.000
NN[C@H]1C[C@H](OC(F)(F)F)[C@@H]2Oc3cn[nH]c3[C@@H]21	0.094
NN[C@H]1C[C@H](OC(F)(F)F)[C@H]2Oc3cn[nH]c3[C@@H]21	0.650
NN[C@H]1C[C@H](OC(F)(F)F)[C@@H]2Oc3cn[nH]c3[C@H]21	0.710

### C13H17F3N2O4S (±0.014 eV)

isomer	relative enthalpy (eV)
CO[C@H]1CC[C@@H](OC(F)(F)F)C[C@@H]1S(=O)(=O)c1ccc(N)nc1	0.000
CO[C@H]1CC[C@@H](OC(F)(F)F)C[C@H]1S(=O)(=O)c1ccc(N)nc1	0.000
CO[C@H]1CC[C@H](OC(F)(F)F)C[C@H]1S(=O)(=O)c1ccc(N)nc1	0.023
CO[C@H]1CC[C@H](OC(F)(F)F)C[C@@H]1S(=O)(=O)c1ccc(N)nc1	0.038